Geometry, computed (isolated molecules, Å, at the energy minimum):

**CC(C)(C)/C=C/CF, C7H13F**

21
CC(C)(C)/C=C/CF
H -1.6507 -1.2860 -0.6698
H 1.1908 1.1940 -0.2465
H 1.1946 -2.0581 1.6341
H 0.2105 3.2660 -0.5611
C -0.8722 1.4542 -0.2228
H 0.5497 -0.5430 2.2799
H 1.1948 -2.4934 -0.8383
C -1.0764 -1.4170 0.2476
C 0.3007 -0.7754 0.1337
C 1.0755 -0.9919 1.4371
H 0.5439 -1.2924 -1.9627
H 2.0647 -0.9825 -1.1198
H -1.3004 3.4757 0.3535
H -0.9693 -2.4867 0.4292
H -1.6459 -0.9916 1.0742
C -0.8175 2.9228 -0.4526
F -1.5010 3.2511 -1.6231
H -1.8591 1.0200 -0.1226
C 0.2257 0.7043 -0.1295
H 2.0689 -0.5454 1.3787
C 1.0727 -1.4246 -1.0190

Rotational constants (GHz): 3.909, 0.884, 0.876

**CC(C)(C)/C=C\CF, C7H13F**

21
CC(C)(C)/C=C\CF
H -0.1424 -1.0843 -2.7594
H -2.6001 0.3236 0.8858
H 0.7144 -1.3834 1.1680
F 1.9806 -2.2722 -2.0808
H -1.0197 -1.5532 1.4152
H -1.6920 -0.1108 -1.3271
H 0.7380 1.7569 1.5243
H -1.6498 1.3926 1.9213
C -0.4695 0.3156 0.4599
C -0.1941 -0.8419 1.4258
H -1.9892 1.8554 0.2509
C -1.7560 1.0138 0.9044
C 1.6533 -1.0268 -1.5512
H -0.0845 -0.4609 2.4425
H 1.6348 0.8965 0.2782
H 1.9259 -1.0411 -0.5002
H 0.4884 2.1550 -0.1788
C 0.2017 -0.7723 -1.7802
C -0.6796 -0.2091 -0.9487
C 0.6693 1.3375 0.5193
H 2.2706 -0.2909 -2.0692

Rotational constants (GHz): 3.752, 1.038, 1.016

**CC(C)(C)/C=C/CN, C7H15N**

23
CC(C)(C)/C=C/CN
H 2.5918 -0.3741 -2.3833
C -1.7219 -0.4018 1.6429
H -3.0734 0.4228 -0.5731
C -0.9263 1.6973 0.5583
C -2.1075 -0.0352 -0.7911
H -0.2483 1.9004 1.3875
H 4.0661 -0.7570 -1.8134
H 2.3205 -1.8491 -0.4590
N 3.2169 -0.2525 -1.5974
H 3.3232 -0.6975 0.4207
H -2.6849 0.0587 1.8689
H -1.0557 -0.2426 2.4907
H -1.7229 0.3950 -1.7159
C 0.1542 -0.5203 0.0497
C -1.1304 0.2000 0.3648
H -2.2675 -1.1021 -0.9529
H -1.8787 -1.4755 1.5305
C 1.3736 0.0086 -0.0535
H 1.5311 1.0728 0.0767
C 2.5933 -0.7903 -0.3859
H -0.5175 2.1609 -0.3396
H -1.8817 2.1741 0.7796
H 0.0461 -1.5927 -0.1053

Rotational constants (GHz): 3.848, 0.918, 0.907